# Reaction thermochemistry, calculated (gas phase, 298.15 K, ±1.7 to 5 kJ/mol)

reaction: ΔH (kJ/mol) | Gibbs energy of reaction (kJ/mol)
- CC(=O)Nc1ccc(C)cn1 + ClCl (chlorine) ⇌ Cc1ccc(NC(=O)CCl)nc1 + Cl (hydrogen chloride): -110.6 | -105.8
- CC(=O)Nc1ccc(C)cn1 + ClCl (chlorine) ⇌ CC(=O)Nc1cc(Cl)c(C)cn1 + Cl (hydrogen chloride): -126.4 | -121.5
- CC(=O)Nc1ccc(C)cn1 + O[N+](=O)[O-] (nitric acid) ⇌ CC(=O)Nc1cc([N+](=O)[O-])c(C)cn1 + O (water): -111.1 | -102.2
- CC(=O)Nc1ccc(C)cn1 + ClCl (chlorine) ⇌ CC(=O)Nc1ccc(CCl)cn1 + Cl (hydrogen chloride): -113.2 | -108.6
- CN(C)C1CCC(C=O)CC1 + [H][H] (hydrogen) ⇌ CN(C)C1CCC(CO)CC1: -70.2 | -35.2
- CN(C)C1CCC(C=O)CC1 + CO (methanol) ⇌ COC(O)C1CCC(N(C)C)CC1: -50.0 | 3.0
- CN(C)C1CCC(C=O)CC1 + CN (methylamine) ⇌ CN=CC1CCC(N(C)C)CC1 + O (water): -20.6 | -15.9
- CN(C)C1CCC(C=O)CC1 + C (methane) ⇌ C=O (formaldehyde) + CC1CCC(N(C)C)CC1: 42.4 | 36.9
- COC(=O)CC(=O)OC(=O)Cc1ccc(N)cc1 + O[N+](=O)[O-] (nitric acid) ⇌ COC(=O)CC(=O)OC(=O)Cc1ccc(N)c([N+](=O)[O-])c1 + O (water): -132.1 | -122.7
- COC(=O)CC(=O)OC(=O)Cc1ccc(N)cc1 + ClCl (chlorine) ⇌ Nc1ccc(CC(=O)OC(=O)CC(=O)OCCl)cc1 + Cl (hydrogen chloride): -114.7 | -111.6
- COC(=O)CC(=O)OC(=O)Cc1ccc(N)cc1 + ClCl (chlorine) ⇌ COC(=O)CC(=O)OC(=O)Cc1ccc(N)cc1Cl + Cl (hydrogen chloride): -117.3 | -115.7
- COC(=O)CC(=O)OC(=O)Cc1ccc(N)cc1 + O (water) ⇌ CO (methanol) + Nc1ccc(CC(=O)OC(=O)CC(=O)O)cc1: 19.4 | 15.9
- CCCC(O)CNC(C)=O + C (methane) ⇌ CC (ethane) + CCCC(O)CNC=O: 36.9 | 35.5
- CCCC(O)CNC(C)=O ⇌ CCCC=CNC(C)=O + O (water): 40.1 | -9.0
- CCCC(O)CNC(C)=O ⇌ CCCC(=O)CNC(C)=O + [H][H] (hydrogen): 59.3 | 19.0
- CCCC(O)CNC(C)=O + C (methane) ⇌ CCCCO (1-butanol) + CCNC(C)=O: 36.7 | 21.7
- COC1CCN(N(C)C)C1 + ClCl (chlorine) ⇌ COC1CC(Cl)N(N(C)C)C1 + Cl (hydrogen chloride): -149.9 | -148.6
- COC1CCN(N(C)C)C1 + ClCl (chlorine) ⇌ CN(C)N1CCC(OCCl)C1 + Cl (hydrogen chloride): -135.5 | -132.3
- C=CCC=N + BrBr (bromine) ⇌ N=CCC(Br)CBr: -121.4 | -74.7
- C=CCC=N + Cl (hydrogen chloride) ⇌ CC(Cl)CC=N: -75.5 | -28.9
- C=CCC=N + [H][H] (hydrogen) ⇌ CCCC=N: -128.3 | -91.2
- C=CCC=N + Cl (hydrogen chloride) ⇌ N=CCCCCl: -68.3 | -22.1